Enthalpies of homolysis of OCC=NO (calculated, gas phase, 298.15 K, ±1.7 kJ/mol)

{"bond": "O-H", "radicals_formed": "[O]CC=NO + hydrogen atom ([H])", "enthalpy_of_homolysis_kj_per_mol": 445}
{"bond": "C-H", "radicals_formed": "OC[C]=NO + hydrogen atom ([H])", "enthalpy_of_homolysis_kj_per_mol": 442}
{"bond": "C-C", "radicals_formed": "[CH2]O + [CH]=NO", "enthalpy_of_homolysis_kj_per_mol": 391}
{"bond": "O-H", "radicals_formed": "[O]N=CCO + hydrogen atom ([H])", "enthalpy_of_homolysis_kj_per_mol": 355}
{"bond": "C-O", "radicals_formed": "hydroxyl radical ([OH]) + [CH2]C=NO", "enthalpy_of_homolysis_kj_per_mol": 332}
{"bond": "C-H", "radicals_formed": "O[CH]C=NO + hydrogen atom ([H])", "enthalpy_of_homolysis_kj_per_mol": 326}
{"bond": "N-O", "radicals_formed": "[N]=CCO + hydroxyl radical ([OH])", "enthalpy_of_homolysis_kj_per_mol": 262}